# Dissociation curves of C=CN(C)C[SiH3] and chlorobenzene, Clc1ccccc1, Si···Cl (calculated, gas phase, molecules kept rigid in the shapes that they have in contact, zero with the same shapes far apart, from a machine-learned potential, ±0.1 kcal/mol)

| distance (Å) | energy (kcal/mol) |
| --- | --- |
| 3.41 | -3.8 |
| 3.61 | -5.2 |
| 3.81 | -5.5 |
| 4.01 | -5.3 |
| 4.21 | -4.8 |
| 4.51 | -4.0 |
| 4.81 | -3.2 |
| 5.31 | -2.1 |
| 5.81 | -1.4 |
| 6.81 | -0.6 |
| 7.81 | -0.3 |
| 9.81 | -0.1 |